# Acidities (calculated, gas phase, 298.15 K, ±0.5 kcal/mol)

## CC1(CC(=O)O)OCCO1

{"ion_formed": "CC1(CC(=O)[O-])OCCO1", "atom": "O", "deprotonation_enthalpy_kcal_per_mol": 342.1}
{"ion_formed": "CC1([CH-]C(=O)O)OCCO1", "atom": "C", "deprotonation_enthalpy_kcal_per_mol": 362.8}

## CC1(O)OCCO1

{"ion_formed": "CC1([O-])OCCO1", "atom": "O", "deprotonation_enthalpy_kcal_per_mol": 357.9}